Calculated conformers (gas phase, atoms numbered as in the SMILES, hydrogens last, from a machine-learned potential, ±0.1 kcal/mol)

C[Si](C)(C)[C@H]1CO[C@@H]2CC[C@H]2C1

conformer,shape,energy above the lowest (kcal/mol)
1,C1-Si2-C5-C6 176°; Si2 on C5 equatorial; C9 on C8 equatorial; C10 on C11 equatorial,0.00
2,C1-Si2-C5-C6 -71°,5.16

C[Si](C)(C)[C@H]1CO[C@@H]2CC[C@@H]2C1

conformer,shape,energy above the lowest (kcal/mol)
1,C1-Si2-C5-C6 -59°; Si2 on C5 equatorial; C9 on C8 axial; C10 on C11 axial,0.00
2,C1-Si2-C5-C6 48°,2.47
3,C1-Si2-C5-C6 67°,4.67
4,C1-Si2-C5-C6 64°,4.82

C[Si](C)(C)[C@H]1COC[C@H](/C=N\c2ncccn2)C1

conformer,shape,energy above the lowest (kcal/mol)
1,C1-Si2-C5-C6 -58°; C8-C9-C10-N11 -176°; C10-N11-C12-N13 -68°; Si2 on C5 equatorial; C10 on C9 axial,0.00
2,C1-Si2-C5-C6 -178°; C8-C9-C10-N11 163°; C10-N11-C12-N13 -80°; Si2 on C5 equatorial; C10 on C9 axial,0.24
3,C1-Si2-C5-C6 54°; C8-C9-C10-N11 153°; C10-N11-C12-N13 94°; Si2 on C5 equatorial; C10 on C9 axial,0.32
4,C1-Si2-C5-C6 55°; C8-C9-C10-N11 151°; C10-N11-C12-N13 -96°; Si2 on C5 equatorial; C10 on C9 axial,0.35

C[Si](C)(C)[C@H]1COC[C@@H](/C=N/c2ncccn2)C1

conformer,shape,energy above the lowest (kcal/mol)
1,C1-Si2-C5-C6 -60°; C8-C9-C10-N11 5°; C10-N11-C12-N13 -43°; Si2 on C5 equatorial; C10 on C9 equatorial,0.00
2,C1-Si2-C5-C6 177°; C8-C9-C10-N11 116°; C10-N11-C12-N13 -140°; Si2 on C5 equatorial; C10 on C9 equatorial,0.01
3,C1-Si2-C5-C6 -59°; C8-C9-C10-N11 -114°; C10-N11-C12-N13 -137°; Si2 on C5 equatorial; C10 on C9 equatorial,0.52
4,C1-Si2-C5-C6 53°; C8-C9-C10-N11 -124°; C10-N11-C12-N13 140°; Si2 on C5 equatorial; C10 on C9 equatorial,0.53
5,C1-Si2-C5-C6 51°; C8-C9-C10-N11 -125°; C10-N11-C12-N13 -135°,4.91

C[Si](C)(C)[C@H]1COC[C@@H](/C=N\c2ncccn2)C1

conformer,shape,energy above the lowest (kcal/mol)
1,C1-Si2-C5-C6 55°; C8-C9-C10-N11 -138°; C10-N11-C12-N13 -73°; Si2 on C5 equatorial; C10 on C9 equatorial,0.00
2,C1-Si2-C5-C6 58°; C8-C9-C10-N11 -136°; C10-N11-C12-N13 -80°; Si2 on C5 equatorial; C10 on C9 equatorial,0.03
3,C1-Si2-C5-C6 -64°; C8-C9-C10-N11 -103°; C10-N11-C12-N13 72°; Si2 on C5 equatorial; C10 on C9 equatorial,0.05
4,C1-Si2-C5-C6 56°; C8-C9-C10-N11 -106°; C10-N11-C12-N13 77°; Si2 on C5 equatorial; C10 on C9 equatorial,0.06
5,C1-Si2-C5-C6 174°; C8-C9-C10-N11 93°; C10-N11-C12-N13 -79°; Si2 on C5 equatorial; C10 on C9 equatorial,1.25

C[Si](C)(C)[C@H]1COC[C@H](NC(=O)C2(CS(C)(=O)=O)CC2)[C@H]1B(O)O

conformer,shape,energy above the lowest (kcal/mol)
1,C1-Si2-C5-C6 -62°; C8-C9-N10-C11 164°; C9-N10-C11-O12 -9°; N10-C11-C13-C14 -3°; C11-C13-C14-S15 -70°; hydrogen bond N10-H···O17 1.96 Å; hydrogen bond O24-H···O7 1.87 Å,0.00
2,C1-Si2-C5-C6 63°; C8-C9-N10-C11 163°; C9-N10-C11-O12 -4°; N10-C11-C13-C14 -164°; C11-C13-C14-S15 84°; Si2 on C5 equatorial; N10 on C9 axial; B22 on C21 axial,0.55
3,C1-Si2-C5-C6 76°; C8-C9-N10-C11 163°; C9-N10-C11-O12 -6°; N10-C11-C13-C14 -80°; C11-C13-C14-S15 68°; hydrogen bond N10-H···O18 2.14 Å; hydrogen bond O23-H···O7 1.88 Å,1.16
4,C1-Si2-C5-C6 -175°; C8-C9-N10-C11 73°; C9-N10-C11-O12 -10°; N10-C11-C13-C14 -66°; C11-C13-C14-S15 -50°; hydrogen bond O24-H···O17 1.86 Å,2.21
5,C1-Si2-C5-C6 100°; C8-C9-N10-C11 162°; C9-N10-C11-O12 4°; N10-C11-C13-C14 -21°; C11-C13-C14-S15 84°; hydrogen bond N10-H···O18 1.92 Å,5.76